# Geometry, calculated (isolated molecules, Å, at the energy minimum)

## CO/C(Cc1ccc(Cl)cc1)=N/CB(O)O, C10H13BClNO3

Rotational constants (GHz): 0.670, 0.222, 0.186

29
CO/C(Cc1ccc(Cl)cc1)=N/CB(O)O
C -0.5031 1.8815 -2.7452
O 0.0323 0.6057 -2.4017
C -0.5102 0.0124 -1.3181
C 0.2028 -1.2776 -1.0101
C 1.3235 -1.0539 -0.0216
C 2.4261 -0.2731 -0.3722
C 3.4580 -0.0512 0.5292
C 3.3853 -0.6175 1.7959
Cl 4.6703 -0.3456 2.9241
C 2.3016 -1.3975 2.1685
C 1.2744 -1.6090 1.2541
N -1.4631 0.5541 -0.6836
C -2.0056 -0.1120 0.5041
B -3.2919 0.6705 0.9851
O -4.0001 0.2089 2.0517
O -3.6752 1.7952 0.3300
H 0.0579 2.2050 -3.6151
H -1.5618 1.8005 -2.9819
H -0.3759 2.5818 -1.9223
H 0.5989 -1.6743 -1.9436
H -0.5051 -1.9975 -0.6049
H 2.4742 0.1672 -1.3591
H 4.3118 0.5520 0.2582
H 2.2629 -1.8304 3.1570
H 0.4265 -2.2166 1.5421
H -2.2576 -1.1596 0.3082
H -1.2631 -0.1261 1.3089
H -4.7526 0.7703 2.2488
H -3.0412 1.9372 -0.3863

## C=CO[C@@H](C=C)c1ccco1, C9H10O2

Rotational constants (GHz): 1.383, 1.002, 0.716

21
C=CO[C@@H](C=C)c1ccco1
C 1.8741 1.4504 -1.2331
C 2.2802 0.2330 -0.8729
O 1.5192 -0.8370 -0.5242
C 0.1079 -0.6604 -0.5857
C -0.4991 -2.0264 -0.5049
C -1.3644 -2.4906 -1.4016
C -0.3636 0.2133 0.5330
C -0.0206 0.3149 1.8404
C -0.8714 1.3244 2.3961
C -1.6628 1.7496 1.3830
O -1.3668 1.0824 0.2333
H 0.8406 1.7562 -1.2650
H 2.6259 2.1774 -1.4950
H 3.3265 -0.0314 -0.8282
H -0.1705 -0.1908 -1.5336
H -0.2124 -2.6160 0.3573
H -1.6535 -1.8995 -2.2603
H -1.8088 -3.4692 -1.2969
H 0.7503 -0.2466 2.3372
H -0.8870 1.6838 3.4092
H -2.4442 2.4826 1.3119

## CC(C)c1cc2cccc(F)c2[nH]1, C11H12FN

Rotational constants (GHz): 1.624, 0.509, 0.422

25
CC(C)c1cc2cccc(F)c2[nH]1
C 0.1834 0.0262 3.1032
C -0.8361 -0.4897 2.0878
C -2.1621 0.2598 2.2176
C -0.3028 -0.4209 0.6931
C -0.0547 -1.4242 -0.2045
C 0.4539 -0.8235 -1.4038
C 0.8803 -1.3092 -2.6489
C 1.3229 -0.4097 -3.6011
C 1.3550 0.9751 -3.3497
C 0.9367 1.4469 -2.1298
F 0.9502 2.7662 -1.8500
C 0.4880 0.5633 -1.1584
N 0.0268 0.7885 0.1121
H -0.1948 -0.0953 4.1178
H 1.1276 -0.5089 3.0175
H 0.3832 1.0883 2.9509
H -1.0171 -1.5474 2.2882
H -2.5666 0.1463 3.2230
H -2.0264 1.3273 2.0355
H -2.8944 -0.1127 1.5036
H -0.2195 -2.4726 -0.0231
H 0.8624 -2.3685 -2.8621
H 1.6537 -0.7682 -4.5652
H 1.7012 1.6733 -4.0969
H -0.0508 1.6899 0.5431

## O=C(Nc1ncccn1)NC1CCCC1, C10H14N4O

Rotational constants (GHz): 1.126, 0.369, 0.303

29
O=C(Nc1ncccn1)NC1CCCC1
O 1.8993 2.3663 0.0590
C 1.0756 1.5613 -0.3383
N 0.0713 2.0098 -1.2163
C -1.0128 1.3847 -1.7709
N -1.7722 2.1851 -2.5390
C -2.8375 1.6218 -3.0901
C -3.1698 0.2840 -2.8994
C -2.3144 -0.4435 -2.0953
N -1.2316 0.0895 -1.5233
N 1.0508 0.2573 -0.0145
C 1.9873 -0.2842 0.9574
C 1.5971 0.1026 2.3840
C 0.3903 -0.7974 2.6970
C 0.5455 -2.0396 1.7832
C 1.8386 -1.8010 0.9830
H 0.1536 2.9884 -1.4363
H -3.4492 2.2668 -3.7079
H -4.0414 -0.1585 -3.3538
H -2.4875 -1.4922 -1.8920
H 0.2864 -0.2956 -0.3794
H 2.9886 0.0516 0.6965
H 1.3872 1.1657 2.4742
H 2.4331 -0.1329 3.0452
H 0.3515 -1.0657 3.7507
H -0.5374 -0.2754 2.4669
H -0.3087 -2.1241 1.1105
H 0.5928 -2.9678 2.3492
H 1.8194 -2.2387 -0.0145
H 2.6940 -2.2183 1.5142

## c1nc2ccc3nnncc3c2nc1CN[C@@H]1COCN1, C13H13N7O

Rotational constants (GHz): 0.564, 0.177, 0.143

34
c1nc2ccc3nnncc3c2nc1CN[C@@H]1COCN1
C 0.2065 -1.6882 -2.0261
N 0.7652 -2.7433 -1.4787
C 0.6789 -2.8314 -0.1278
C 1.2682 -3.9614 0.5267
C 1.2081 -4.0939 1.8767
C 0.5522 -3.0898 2.6541
N 0.5080 -3.2514 4.0058
N -0.0723 -2.3670 4.7523
N -0.6514 -1.2585 4.2293
C -0.6305 -1.0711 2.9259
C -0.0256 -1.9780 2.0465
C 0.0292 -1.8349 0.6189
N -0.5423 -0.7587 0.0336
C -0.4601 -0.6843 -1.2786
C -1.1248 0.4820 -1.9791
N -1.2645 1.6822 -1.1839
C 0.0055 2.3170 -0.8752
C -0.2390 3.5192 0.0668
O 0.0950 4.6717 -0.6937
C 0.0217 4.2594 -2.0535
N 0.5446 2.9106 -2.0974
H 0.2726 -1.5982 -3.1040
H 1.7551 -4.6958 -0.0989
H 1.6410 -4.9362 2.3958
H -1.1067 -0.1724 2.5593
H -0.5634 0.7325 -2.8787
H -2.1171 0.1583 -2.3013
H -1.7416 1.4602 -0.3191
H 0.7417 1.6184 -0.4640
H -1.2898 3.5502 0.3669
H 0.3935 3.5008 0.9515
H -1.0185 4.2467 -2.3835
H 0.6084 4.9448 -2.6569
H 1.5521 2.9603 -2.0101

## CS[C@@H](C#N)Cc1ccc(C)cc1, C11H13NS

Rotational constants (GHz): 1.206, 0.470, 0.434

26
CS[C@@H](C#N)Cc1ccc(C)cc1
C 0.4805 -2.2648 1.0597
S 2.2394 -1.9821 0.7775
C 2.2833 -1.3815 -0.9431
C 1.3653 -2.1538 -1.7768
N 0.6082 -2.7456 -2.4212
C 2.0684 0.1377 -1.1067
C 0.7615 0.6318 -0.5567
C 0.7027 1.2083 0.7108
C -0.5146 1.5928 1.2605
C -1.7066 1.4160 0.5588
C -3.0194 1.8511 1.1461
C -1.6420 0.8522 -0.7148
C -0.4263 0.4693 -1.2690
H 0.0874 -2.9697 0.3311
H 0.4244 -2.7086 2.0514
H -0.0875 -1.3394 1.0425
H 3.2951 -1.6220 -1.2731
H 2.8935 0.6281 -0.5913
H 2.1504 0.3733 -2.1698
H 1.6150 1.3380 1.2783
H -0.5396 2.0317 2.2498
H -3.2188 2.8985 0.9160
H -3.8422 1.2621 0.7449
H -3.0182 1.7456 2.2295
H -2.5539 0.7067 -1.2794
H -0.4060 0.0243 -2.2552